Bonds broken and formed, calculated (isolated molecules, 298.15 K, bond dissociation enthalpies in kcal/mol, ±0.6 kcal/mol):

O=C(O)c1ccsn1 + bromine, BrBr → Brc1ccsn1 + O=C(O)Br
Broken: C-C in O=C(O)c1ccsn1 103.7, Br-Br in bromine, BrBr 46.0
Formed: C-Br in Brc1ccsn1 79.5, C-Br in O=C(O)Br 68.8
ΔH = 149.7 - 148.3 = 1.4 kcal/mol

O=C(O)c1cncc(NS(=O)(=O)C2CCCCC2)n1 + methane, C → COC(=O)c1cncc(NS(=O)(=O)C2CCCCC2)n1 + hydrogen, [H][H]
Broken: O-H in O=C(O)c1cncc(NS(=O)(=O)C2CCCCC2)n1 110.8, C-H in methane, C 104.7
Formed: O-C in COC(=O)c1cncc(NS(=O)(=O)C2CCCCC2)n1 88.4, H-H in hydrogen, [H][H] 104.1
ΔH = 215.5 - 192.5 = 23.0 kcal/mol